Calculated deprotonation enthalpies (isolated molecules, 298.15 K, machine-learned potential, ±0.5 kcal/mol)

CNC(CO)C1CS1

ion formed	atom	deprotonation enthalpy (kcal/mol)
CNC(C[O-])C1CS1	O	367.0
C[N-]C(CO)C1CS1	N	373.7

CNC(N)c1ncon1

ion formed	atom	deprotonation enthalpy (kcal/mol)
C[N-]C(N)c1ncon1	N	376.9
CNC([NH-])c1ncon1	N	379.8

CNC1(N)CCC1

ion formed	atom	deprotonation enthalpy (kcal/mol)
C[N-]C1(N)CCC1	N	385.9
CNC1([NH-])CCC1	N	389.0

CNC1(N)CCC1Cl

ion formed	atom	deprotonation enthalpy (kcal/mol)
C[N-]C1(N)CCC1Cl	N	379.3
CNC1([NH-])CCC1Cl	N	381.2

CNC1(NC(C)=O)CC1

ion formed	atom	deprotonation enthalpy (kcal/mol)
CNC1([N-]C(C)=O)CC1	N	355.1
[CH2-]C(=O)NC1(NC)CC1	C	371.8
C[N-]C1(NC(C)=O)CC1	N	377.3

CNC1(NO)CN1

ion formed	atom	deprotonation enthalpy (kcal/mol)
CNC1(N[O-])CN1	O	367.6
CNC1(NO)C[N-]1	N	369.1
C[N-]C1(NO)CN1	N	372.2
CNC1([N-]O)CN1	N	376.1

CNC12CCCC1CC2

ion formed	atom	deprotonation enthalpy (kcal/mol)
C[N-]C12CCCC1CC2	N	388.4

CNC1C(O)C1C=O

ion formed	atom	deprotonation enthalpy (kcal/mol)
CNC1[C-](C=O)C1O	C	367.7

CNC1CC(N)(N)CO1

ion formed	atom	deprotonation enthalpy (kcal/mol)
CNC1CC([NH-])(N)CO1	N	382.7

CNC1CC(N)C1

ion formed	atom	deprotonation enthalpy (kcal/mol)
C[N-]C1CC(N)C1	N	385.6
CNC1CC([NH-])C1	N	389.2